**Conformers (calculated, isolated molecules, atoms numbered as in the SMILES, hydrogens last, machine-learned potential, ±0.1 kcal/mol)**

**F/C=C/C=N\C(F)(F)F**

conformer	shape	relative energy (kcal/mol)
1	C2-C3-C4-N5 -179°; C4-N5-C6-F7 60°	0.00
2	C2-C3-C4-N5 -34°; C4-N5-C6-F7 -45°	5.25

**COC(=O)COC(=O)[C@@H](O)N(C)C**

conformer	shape	relative energy (kcal/mol)
1	C1-O2-C3-O4 0°; O2-C3-C5-O6 -179°; C3-C5-O6-C7 74°; C5-O6-C7-O8 5°; O6-C7-C9-O10 173°; hydrogen bond O10-H···O8 2.05 Å	0.00
2	C1-O2-C3-O4 3°; O2-C3-C5-O6 12°; C3-C5-O6-C7 70°; C5-O6-C7-O8 1°; O6-C7-C9-O10 168°; hydrogen bond O10-H···O8 2.07 Å	0.60
3	C1-O2-C3-O4 0°; O2-C3-C5-O6 174°; C3-C5-O6-C7 -75°; C5-O6-C7-O8 -3°; O6-C7-C9-O10 157°; hydrogen bond O10-H···O8 2.12 Å	0.86
4	C1-O2-C3-O4 1°; O2-C3-C5-O6 170°; C3-C5-O6-C7 -72°; C5-O6-C7-O8 0°; O6-C7-C9-O10 135°	1.39
5	C1-O2-C3-O4 0°; O2-C3-C5-O6 -175°; C3-C5-O6-C7 72°; C5-O6-C7-O8 4°; O6-C7-C9-O10 170°; hydrogen bond O10-H···O8 2.06 Å	1.77

**C=COC(=O)Cc1ccc(F)cc1**

conformer	shape	relative energy (kcal/mol)
1	C1-C2-O3-C4 179°; C2-O3-C4-O5 2°; O3-C4-C6-C7 82°; C4-C6-C7-C8 -102°	0.00
2	C1-C2-O3-C4 -177°; C2-O3-C4-O5 3°; O3-C4-C6-C7 85°; C4-C6-C7-C8 79°	0.01
3	C1-C2-O3-C4 -180°; C2-O3-C4-O5 0°; O3-C4-C6-C7 180°; C4-C6-C7-C8 90°	0.47
4	C1-C2-O3-C4 -177°; C2-O3-C4-O5 0°; O3-C4-C6-C7 135°; C4-C6-C7-C8 70°	0.50